**Electron affinities of radicals (calculated, gas phase, 298.15 K, ±0.6 kcal/mol)**

{"radical": "CC(C)(C)CNC(=O)C([NH])C(N)=O", "anion": "CC(C)(C)CNC(=O)C([NH-])C(N)=O", "electron_affinity_kcal_per_mol": 42.8}
{"radical": "CC(C)(C)CNC(=O)[C](N)C(N)=O", "anion": "CC(C)(C)CNC(=O)[C-](N)C(N)=O", "electron_affinity_kcal_per_mol": 43.6}
{"radical": "[CH2]C(=O)OC1COC(C(C)(C)C)C1", "anion": "[CH2-]C(=O)OC1COC(C(C)(C)C)C1", "electron_affinity_kcal_per_mol": 44.9}
{"radical": "CC(C)(C)CC([O])CN", "anion": "CC(C)(C)CC([O-])CN", "electron_affinity_kcal_per_mol": 50.9}
{"radical": "CC(C)(C)CNC(=O)C(N)C([NH])=O", "anion": "CC(C)(C)CNC(=O)C(N)C([NH-])=O", "electron_affinity_kcal_per_mol": 73.9}
{"radical": "CC(C)(C)C[N]C(=O)C(N)C(N)=O", "anion": "CC(C)(C)C[N-]C(=O)C(N)C(N)=O", "electron_affinity_kcal_per_mol": 77.1}
{"radical": "CO[SiH2][O]", "anion": "CO[SiH2][O-]", "electron_affinity_kcal_per_mol": 79.0}